Reaction energies, calculated (gas phase, 298.15 K, ±0.6 kcal/mol)

reaction: reaction enthalpy (kcal/mol); ΔG (kcal/mol)
- CS(=O)CCCCCBr = C=CCCCS(C)=O + hydrogen bromide, Br: 16.4; 5.2
- CC(Cl)CCCS(C)=O = C=CCCCS(C)=O + hydrogen chloride, Cl: 17.8; 6.7
- propyne, C#CC + CSSCF = C#CCSSCF + methane, C: -0.3; 0.9
- C#CCSSC(F)Cl + hydrogen chloride, Cl = C#CCSSCF + chlorine, ClCl: 28.2; 27.4
- CC(N)Cl + NCNC=O = NCNC(=O)C(N)Cl + methane, C: -5.1; -3.2